Relaxed molecules: calculated positions (Å); atoms in the order of the SMILES, hydrogens last

C#C[C@H](C)C#N

atom x y z
C1 -1.547 -0.345 -1.799
C2 -0.936 -0.268 -0.766
C3 -0.181 -0.133 0.484
C4 0.842 1.009 0.408
C5 0.492 -1.397 0.820
N6 1.049 -2.369 1.105
H7 -2.091 -0.425 -2.707
H8 -0.887 0.072 1.291
H9 1.375 1.096 1.352
H10 1.557 0.816 -0.386
H11 0.326 1.942 0.198

Triple bonds: C1#C2, C5#N6

C3 [C@H]: H8, C4, C5 anticlockwise seen from C2

CC(=O)N[C@H]1CC[C@@H](c2ccco2)C1

atom x y z
C1 -1.939 -2.572 1.728
C2 -0.465 -2.460 1.417
O3 0.293 -3.409 1.530
N4 -0.041 -1.231 1.032
C5 1.344 -0.995 0.660
C6 1.617 -1.436 -0.779
C7 0.941 -0.344 -1.607
C8 1.177 0.969 -0.812
C9 -0.009 1.861 -0.791
C10 -0.251 3.113 -1.252
C11 -1.608 3.426 -0.908
C12 -2.090 2.341 -0.261
O13 -1.132 1.371 -0.177
C14 1.622 0.506 0.606
H15 -2.056 -2.754 2.794
H16 -2.498 -1.679 1.456
H17 -2.341 -3.430 1.196
H18 -0.714 -0.503 0.870
H19 1.970 -1.521 1.377
H20 1.240 -2.437 -0.977
H21 2.695 -1.436 -0.951
H22 1.321 -0.275 -2.624
H23 -0.130 -0.541 -1.671
H24 1.980 1.542 -1.275
H25 0.453 3.736 -1.774
H26 -2.147 4.334 -1.114
H27 -3.040 2.104 0.181
H28 1.118 1.051 1.403
H29 2.692 0.668 0.721

Double bond: C2=O3
Aromatic bonds: C9:C10, C9:O13, C10:C11, C11:C12, C12:O13

C8 [C@@H]: H24, C9, C14 clockwise seen from C7

C#C[C@H](CN)Cc1ccc(C#N)cc1

atom x y z
C1 0.937 -4.292 -0.241
C2 0.867 -3.108 -0.023
C3 0.731 -1.672 0.239
C4 -0.085 -1.445 1.516
N5 -1.452 -1.922 1.342
C6 0.119 -0.973 -0.992
C7 0.036 0.516 -0.810
C8 1.156 1.319 -1.033
C9 1.102 2.690 -0.831
C10 -0.089 3.277 -0.398
C11 -0.153 4.693 -0.186
N12 -0.201 5.838 -0.012
C13 -1.217 2.486 -0.174
C14 -1.147 1.115 -0.379
H15 1.019 -5.332 -0.439
H16 1.730 -1.263 0.411
H17 0.446 -1.920 2.347
H18 -0.119 -0.373 1.715
H19 -1.994 -1.734 2.174
H20 -1.448 -2.927 1.215
H21 -0.874 -1.383 -1.162
H22 0.735 -1.208 -1.860
H23 2.078 0.867 -1.375
H24 1.969 3.309 -1.009
H25 -2.135 2.947 0.158
H26 -2.012 0.493 -0.195

Triple bonds: C1#C2, C11#N12
Aromatic bonds: C7:C8, C7:C14, C8:C9, C9:C10, C10:C13, C13:C14

C3 [C@H]: H16, C4, C6 anticlockwise seen from C2

C#CC/C=C/C=C\C=C\c1ccccc1

atom x y z
C1 3.261 -3.035 0.056
C2 3.817 -2.286 -0.708
C3 4.482 -1.373 -1.633
C4 3.695 -0.133 -1.956
C5 2.482 0.165 -1.471
C6 1.778 1.381 -1.821
C7 0.556 1.746 -1.373
C8 -0.277 0.993 -0.465
C9 -1.482 1.437 -0.057
C10 -2.402 0.760 0.855
C11 -2.165 -0.523 1.369
C12 -3.069 -1.116 2.236
C13 -4.232 -0.447 2.612
C14 -4.482 0.823 2.107
C15 -3.576 1.417 1.238
H16 2.781 -3.703 0.726
H17 5.449 -1.084 -1.212
H18 4.708 -1.908 -2.558
H19 4.177 0.556 -2.641
H20 2.015 -0.533 -0.788
H21 2.290 2.052 -2.502
H22 0.150 2.691 -1.716
H23 0.094 0.042 -0.103
H24 -1.821 2.399 -0.429
H25 -1.272 -1.063 1.086
H26 -2.870 -2.108 2.620
H27 -4.933 -0.913 3.290
H28 -5.380 1.353 2.391
H29 -3.774 2.406 0.847

Double bonds: C4=C5, C6=C7, C8=C9
Triple bond: C1#C2
Aromatic bonds: C10:C11, C10:C15, C11:C12, C12:C13, C13:C14, C14:C15

C4=C5 E: C3 and C6 on opposite sides
C6=C7 Z: C5 and C8 on the same side
C8=C9 E: C7 and C10 on opposite sides

N#Cn1ccc(=O)cc1

atom x y z
N1 3.483 -0.725 -0.186
C2 2.350 -0.489 -0.126
N3 1.034 -0.215 -0.055
C4 0.195 -0.571 -1.105
C5 -1.122 -0.308 -1.058
C6 -1.733 0.363 0.091
O7 -2.927 0.615 0.154
C8 -0.792 0.707 1.160
C9 0.517 0.421 1.067
H10 0.686 -1.061 -1.930
H11 -1.758 -0.592 -1.882
H12 -1.176 1.201 2.039
H13 1.243 0.655 1.831

Double bond: C6=O7
Triple bond: N1#C2
Aromatic bonds: N3:C4, N3:C9, C4:C5, C5:C6, C6:C8, C8:C9

C=C(C)C[C@H](O)CC

atom x y z
C1 -2.714 0.632 -0.353
C2 -1.714 0.492 0.523
C3 -1.501 1.463 1.647
C4 -0.714 -0.621 0.394
C5 0.599 -0.139 -0.224
O6 0.375 0.392 -1.523
C7 1.603 -1.265 -0.364
C8 2.932 -0.796 -0.939
H9 -2.863 -0.084 -1.149
H10 -3.415 1.454 -0.282
H11 -2.244 2.258 1.631
H12 -0.511 1.918 1.590
H13 -1.559 0.950 2.608
H14 -1.113 -1.415 -0.239
H15 -0.498 -1.047 1.378
H16 1.033 0.641 0.416
H17 -0.420 0.934 -1.481
H18 1.164 -2.031 -1.005
H19 1.756 -1.712 0.621
H20 2.785 -0.351 -1.921
H21 3.389 -0.046 -0.294
H22 3.630 -1.625 -1.037

Double bond: C1=C2

C5 [C@H]: H16, O6, C7 anticlockwise seen from C4

C#C[C@H]1COC(=O)[C@H]1C(F)F

atom x y z
C1 -0.600 1.832 1.870
C2 0.026 1.277 1.004
C3 0.776 0.562 -0.029
C4 1.762 -0.435 0.594
O5 0.991 -1.611 0.866
C6 -0.119 -1.638 0.088
O7 -0.937 -2.502 0.149
C8 -0.107 -0.412 -0.815
C9 -1.487 0.079 -1.177
F10 -1.371 1.285 -1.798
F11 -2.054 -0.771 -2.062
H12 -1.149 2.330 2.630
H13 1.281 1.273 -0.680
H14 2.185 -0.090 1.532
H15 2.557 -0.686 -0.108
H16 0.397 -0.687 -1.744
H17 -2.151 0.194 -0.324

Double bond: C6=O7
Triple bond: C1#C2

C/C(Br)=C\Br

atom x y z
C1 -0.175 -1.118 0.301
C2 -0.294 0.359 0.179
Br3 -1.708 1.128 1.189
C4 0.449 1.201 -0.531
Br5 1.899 0.637 -1.591
H6 -0.010 -1.395 1.341
H7 -1.098 -1.596 -0.028
H8 0.652 -1.483 -0.303
H9 0.284 2.265 -0.556

Double bond: C2=C4

C2=C4 E: Br3 and Br5 on opposite sides